Bond dissociation enthalpies of COCC1=CCCS1(=O)=O (computed, isolated molecules, 298.15 K, ±0.5 kcal/mol)

bond: radicals formed; bond dissociation enthalpy (kcal/mol)
C-H: COCC1=[C]CCS1(=O)=O + [H]; 113.3
C-C: [CH2]OC + O=S1(=O)[C]=CCC1; 105.1
C-H: COCC1=CC[CH]S1(=O)=O + [H]; 99.2
C-H: [CH2]OCC1=CCCS1(=O)=O + [H]; 97.1
C-H: COCC1=C[CH]CS1(=O)=O + [H]; 85.6
C-O: [CH3] + [O]CC1=CCCS1(=O)=O; 84.4
C-H: CO[CH]C1=CCCS1(=O)=O + [H]; 82.0
C-O: C[O] + [CH2]C1=CCCS1(=O)=O; 72.4